Relaxed molecules, computed positions (Å). Atoms in no particular order

atom x y z
H1 3.824 0.087 -2.304
O2 0.460 0.991 0.213
H3 -2.330 0.406 2.927
C4 -0.525 0.744 1.104
C5 1.866 0.382 -1.582
N6 0.446 1.189 -3.376
H7 0.120 2.004 -3.876
H8 0.774 0.528 -4.066
O9 -2.950 -1.628 4.247
H10 -0.113 -0.343 -1.246
O11 -1.411 -2.626 2.962
H12 -1.072 -1.239 0.622
C13 -2.302 -0.479 2.291
C14 0.778 -0.083 -0.669
H15 1.099 -0.952 -0.090
C16 -1.240 -0.375 1.245
H17 -0.686 1.605 1.742
H18 2.453 1.870 -2.984
C19 3.048 -0.234 -1.621
C20 -2.137 -1.691 3.170
C21 1.542 1.548 -2.471
H22 1.198 2.376 -1.851
H23 3.268 -1.070 -0.971
H24 -3.297 -0.566 1.847
H25 -2.812 -2.447 4.738

Bonds of each atom but hydrogen, with their lengths:
O2: C4 1.351, C14 1.426
C4: O2 1.351, C16 1.335, H17 1.084
C5: C14 1.495, C19 1.333, C21 1.502
N6: H7 1.010, H8 1.010, C21 1.466
O9: C20 1.351, H25 0.965
O11: C20 1.202
C13: H3 1.090, C16 1.494, C20 1.506, H24 1.093
C14: O2 1.426, C5 1.495, H10 1.093, H15 1.092
C16: C4 1.335, H12 1.078, C13 1.494
C19: H1 1.082, C5 1.333, H23 1.082
C20: O9 1.351, O11 1.202, C13 1.506
C21: C5 1.502, N6 1.466, H18 1.094, H22 1.090

Double bonds: C4=C16, C5=C19, O11=C20

C4=C16 E: O2 and C13 on opposite sides

SMILES: C=C(CN)CO/C=C/CC(=O)O

Atoms in the order of the SMILES: C19, C5, C21, N6, C14, O2, C4, C16, C13, C20, O11, O9

atom x y z
C1 -2.200 -0.227 -0.563
C2 -1.309 0.946 -0.194
C3 1.446 -0.942 1.489
H4 -1.862 1.629 0.460
Cl5 2.928 -0.659 -0.781
C6 -0.874 1.734 -1.431
H7 -2.507 -0.784 0.319
H8 0.589 1.337 0.871
H9 1.934 -0.026 1.843
C10 2.384 -1.695 0.570
C11 -0.085 0.527 0.563
N12 0.192 -0.685 0.816
H13 1.249 -1.585 2.350
H14 -0.238 2.579 -1.166
H15 -1.743 2.117 -1.964
H16 -0.313 1.089 -2.107
H17 -1.666 -0.915 -1.217
H18 1.884 -2.551 0.127
H19 3.279 -2.014 1.097
H20 -3.088 0.129 -1.085

Bonds of each atom but hydrogen, with their lengths:
C1: C2 1.519, H7 1.087, H17 1.089, H20 1.090
C2: C1 1.519, H4 1.095, C6 1.530, C11 1.499
C3: H9 1.097, C10 1.514, N12 1.446, H13 1.093
Cl5: C10 1.787
C6: C2 1.530, H14 1.090, H15 1.089, H16 1.090
C10: C3 1.514, Cl5 1.787, H18 1.086, H19 1.087
C11: C2 1.499, H8 1.098, N12 1.269
N12: C3 1.446, C11 1.269

Double bond: C11=N12

C11=N12 E: C2 and C3 on opposite sides

SMILES: CC(C)/C=N/CCCl

Atoms in the order of the SMILES: C6, C2, C1, C11, N12, C3, C10, Cl5

atom x y z
O1 -0.177 1.782 -0.569
O2 -1.776 -0.378 -1.086
H3 2.156 2.048 0.200
C4 -0.843 -1.034 -0.294
H5 -1.442 0.524 -1.217
C6 0.396 1.054 0.229
C7 -0.287 -0.158 0.820
H8 -1.357 -1.899 0.128
N9 1.654 1.306 0.654
H10 0.393 -0.745 1.435
H11 2.173 0.609 1.152
H12 -1.112 0.187 1.441
O13 0.281 -1.457 -1.042
H14 -0.059 -1.838 -1.855

Bonds of each atom but hydrogen, with their lengths:
O1: C6 1.223
O2: C4 1.389, H5 0.971
C4: O2 1.389, C7 1.522, H8 1.091, O13 1.415
C6: O1 1.223, C7 1.512, N9 1.352
C7: C4 1.522, C6 1.512, H10 1.089, H12 1.089
N9: H3 1.004, C6 1.352, H11 1.002
O13: C4 1.415, H14 0.960

Double bond: O1=C6

SMILES: NC(=O)CC(O)O

Atoms in the order of the SMILES: N9, C6, O1, C7, C4, O13, O2

atom x y z
H1 -1.348 1.683 -3.123
H2 -0.399 -2.904 0.173
C3 1.067 -0.032 1.126
C4 -0.560 -0.139 -2.379
H5 -0.174 1.848 -1.799
O6 0.643 -0.691 -2.097
H7 2.098 -0.334 1.001
H8 -1.756 3.335 2.245
C9 -0.858 2.872 2.651
O10 -1.593 -0.753 -2.329
H11 -1.032 2.694 3.713
C12 -1.565 0.756 1.481
C13 -1.279 -0.451 0.858
C14 0.576 -2.023 -1.604
N15 1.895 -2.543 -1.386
C16 0.331 -2.131 -0.063
H17 -0.037 3.581 2.565
H18 0.401 1.462 -3.417
C19 0.775 1.174 1.753
H20 -0.076 -2.613 -2.240
H21 -2.597 1.058 1.611
C22 -0.543 1.586 1.941
C23 0.043 -0.859 0.670
C24 -0.415 1.312 -2.716
O25 2.516 -3.098 0.818
H26 2.613 -2.832 -2.029
H27 1.584 1.800 2.105
H28 -2.085 -1.076 0.497
C29 1.772 -2.682 -0.024

Bonds of each atom but hydrogen, with their lengths:
C3: H7 1.082, C19 1.390, C23 1.393
C4: O6 1.353, O10 1.203, C24 1.497
O6: C4 1.353, C14 1.422
C9: H8 1.089, H11 1.091, H17 1.088, C22 1.502
O10: C4 1.203
C12: C13 1.388, H21 1.083, C22 1.395
C13: C12 1.388, C23 1.396, H28 1.082
C14: O6 1.422, N15 1.434, C16 1.564, H20 1.085
N15: C14 1.434, H26 1.006, C29 1.375
C16: H2 1.089, C14 1.564, C23 1.496, C29 1.543
C19: C3 1.390, C22 1.394, H27 1.082
C22: C9 1.502, C12 1.395, C19 1.394
C23: C3 1.393, C13 1.396, C16 1.496
C24: H1 1.083, C4 1.497, H5 1.089, H18 1.086
O25: C29 1.198
C29: N15 1.375, C16 1.543, O25 1.198

Double bonds: C4=O10, O25=C29
Aromatic bonds: C3:C19, C3:C23, C12:C13, C12:C22, C13:C23, C19:C22

SMILES: CC(=O)O[C@H]1NC(=O)[C@H]1c1ccc(C)cc1

Atoms in the order of the SMILES: C24, C4, O10, O6, C14, N15, C29, O25, C16, C23, C13, C12, C22, C9, C19, C3

atom x y z
O1 -1.262 -1.816 -1.707
C2 1.332 1.036 0.209
C3 -0.323 2.621 0.926
H4 1.039 -3.868 -1.364
H5 -2.365 1.974 0.834
C6 -0.286 -2.223 -1.118
H7 1.791 3.011 0.916
C8 0.746 -1.230 -0.560
C9 -1.335 1.702 0.656
O10 1.912 -1.570 -0.569
C11 0.321 0.111 -0.071
H12 -0.703 -4.278 -1.437
C13 0.053 -3.673 -0.949
H14 0.102 -3.913 0.113
C15 -0.658 3.918 1.442
C16 1.016 2.289 0.701
C17 -1.014 0.449 0.153
N18 -0.929 4.964 1.859
H19 2.359 0.751 0.035
H20 -1.801 -0.253 -0.071

Bonds of each atom but hydrogen, with their lengths:
O1: C6 1.210
C2: C11 1.399, C16 1.383, H19 1.080
C3: C9 1.393, C15 1.436, C16 1.398
C6: O1 1.210, C8 1.537, C13 1.499
C8: C6 1.537, O10 1.215, C11 1.489
C9: C3 1.393, H5 1.080, C17 1.388
O10: C8 1.215
C11: C2 1.399, C8 1.489, C17 1.395
C13: H4 1.087, C6 1.499, H12 1.084, H14 1.090
C15: C3 1.436, N18 1.158
C16: C2 1.383, C3 1.398, H7 1.081
C17: C9 1.388, C11 1.395, H20 1.078
N18: C15 1.158

Double bonds: O1=C6, C8=O10
Triple bond: C15#N18
Aromatic bonds: C2:C11, C2:C16, C3:C9, C3:C16, C9:C17, C11:C17

SMILES: CC(=O)C(=O)c1ccc(C#N)cc1

Atoms in the order of the SMILES: C13, C6, O1, C8, O10, C11, C17, C9, C3, C15, N18, C16, C2

atom x y z
C1 0.071 1.489 1.701
C2 -0.642 -0.424 -0.655
O3 -1.670 0.103 -0.277
H4 -0.318 -1.258 -2.612
H5 -0.909 1.028 1.698
H6 -1.766 -1.863 -1.764
C7 0.715 -0.001 -0.262
H8 0.495 1.469 2.704
Cl9 0.208 -2.980 -1.107
H10 -0.054 2.540 1.429
H11 1.527 -0.428 -0.837
H12 2.062 1.057 0.890
C13 -0.730 -1.567 -1.653
C14 1.010 0.835 0.744

Bonds of each atom but hydrogen, with their lengths:
C1: H5 1.083, H8 1.089, H10 1.093, C14 1.492
C2: O3 1.215, C7 1.475, C13 1.520
O3: C2 1.215
C7: C2 1.475, H11 1.083, C14 1.341
Cl9: C13 1.782
C13: C2 1.520, H4 1.089, H6 1.083, Cl9 1.782
C14: C1 1.492, C7 1.341, H12 1.085

Double bonds: C2=O3, C7=C14

C14=C7 Z: C1 and C2 on the same side

SMILES: C/C=C\C(=O)CCl

Atoms in the order of the SMILES: C1, C14, C7, C2, O3, C13, Cl9